Computed electron affinities of radicals (isolated molecules, 298.15 K, from a machine-learned potential, ±2 kJ/mol):

radical	anion	electron affinity (kJ/mol)
N[C](N)C(=O)NCC(F)(F)F	N[C-](N)C(=O)NCC(F)(F)F	106.1
[NH]C(N)C(=O)NCC(F)(F)F	[NH-]C(N)C(=O)NCC(F)(F)F	185.0
NC(N)C(=O)[N]CC(F)(F)F	NC(N)C(=O)[N-]CC(F)(F)F	340.0